Enthalpies of isomers, calculated (isolated molecules, 298.15 K)

C6H9F3O2 (±0.02 eV):

isomer	relative enthalpy (eV)
CC(C)OC(=O)CC(F)(F)F	0.000
C[C@@H](CF)OC(=O)CC(F)F	0.605
CCCC(=O)COC(F)(F)F	0.682
OCC[C@@H](O)/C=C/C(F)(F)F	1.234
CC/C=C\OCOC(F)(F)F	1.464
COC/C=C/[C@@H](O)C(F)(F)F	1.796

C9H10O3S2 (±0.01 eV):

isomer	relative enthalpy (eV)
CS(=O)(=O)CC(=O)/C=C/c1cccs1	0.000
CS(=O)(=O)CC(=O)/C=C\c1cccs1	0.192

C6H11ClN2O2 (±0.009 eV):

isomer	relative enthalpy (eV)
O=[N+]([O-])N[C@@H]1CCC[C@H](Cl)C1	0.000
O=[N+]([O-])N[C@@H]1CCC[C@@H](Cl)C1	0.021

C13H24N2O2S (±0.012 eV):

isomer	relative enthalpy (eV)
CC(=O)N[C@@H]1CCCC[C@H]1CO[C@H]1NCCCS1	0.000
CC(=O)N[C@@H]1CCCC[C@H]1CO[C@@H]1NCCCS1	0.051

C7H10N2O2 (±0.02 eV):

isomer	relative enthalpy (eV)
CO[C@@H](C(N)=O)c1cc[nH]c1	0.000
Nc1cccc(CO)c1NO	1.457
COc1cnncc1CCO	1.549

C12H16FN9O (±0.014 eV):

isomer	relative enthalpy (eV)
CC[C@@H]1C[C@@H]1/N=C/c1ncc(NN)nc1[C@](O)(F)c1nn[nH]n1	0.000
CC[C@@H]1C[C@@H]1/N=C/c1ncc(NN)nc1[C@@](O)(F)c1nn[nH]n1	0.031
CC[C@@H]1C[C@H]1/N=C/c1ncc(NN)nc1[C@@](O)(F)c1nn[nH]n1	0.066
CC[C@@H]1C[C@@H]1/N=C\c1ncc(NN)nc1[C@@](O)(F)c1nn[nH]n1	0.325

C9H19NO (±0.009 eV):

isomer	relative enthalpy (eV)
CC(C)[C@@H]1CO[C@@H](N(C)C)C1	0.000
CC(C)[C@@H]1CO[C@H](N(C)C)C1	0.015

C6H12Si (±0.014 eV):

isomer	relative enthalpy (eV)
CC#C[Si](C)(C)C	0.000
C#CC[Si](C)(C)C	0.407